# Conformers, calculated (gas phase, atoms numbered as in the SMILES, hydrogens last, from a machine-learned potential, ±0.4 kJ/mol)

## Cc1ccc([C@H]2C=CCC[C@@H]2C=O)cc1

conformer	shape	ΔE (kJ/mol)
1	C4-C5-C6-C7 -47°; C10-C11-C12-O13 -106°	0.0
2	C4-C5-C6-C7 -27°; C10-C11-C12-O13 19°	1.1
3	C4-C5-C6-C7 151°; C10-C11-C12-O13 -132°	2.0
4	C4-C5-C6-C7 -50°; C10-C11-C12-O13 102°	3.7

## O=C(CS)C(=O)CC1CCC1

conformer	shape	ΔE (kJ/mol)
1	O1-C2-C3-S4 -109°; C2-C3-S4-H14 -78°; O1-C2-C5-O6 -165°; C2-C5-C7-C8 86°; C5-C7-C8-C9 -176°	0.0
2	O1-C2-C3-S4 -108°; C2-C3-S4-H14 -77°; O1-C2-C5-O6 -171°; C2-C5-C7-C8 -178°; C5-C7-C8-C9 69°	0.5
3	O1-C2-C3-S4 -107°; C2-C3-S4-H14 -77°; O1-C2-C5-O6 -170°; C2-C5-C7-C8 -82°; C5-C7-C8-C9 -66°	1.9
4	O1-C2-C3-S4 -14°; C2-C3-S4-H14 26°; O1-C2-C5-O6 -177°; C2-C5-C7-C8 176°; C5-C7-C8-C9 -69°	4.0
5	O1-C2-C3-S4 -15°; C2-C3-S4-H14 26°; O1-C2-C5-O6 176°; C2-C5-C7-C8 -78°; C5-C7-C8-C9 -168°	5.0

## CC(=O)NCC(=O)[C@H](O)C(C)C

conformer	shape	ΔE (kJ/mol)
1	C1-C2-N4-C5 180°; C2-N4-C5-C6 -173°; N4-C5-C6-O7 -6°; C5-C6-C8-O9 -180°; C6-C8-O9-H20 2°; hydrogen bond O9-H···O7 2.00 Å	0.0
2	C1-C2-N4-C5 170°; C2-N4-C5-C6 -74°; N4-C5-C6-O7 -19°; C5-C6-C8-O9 178°; C6-C8-O9-H20 4°; hydrogen bond O9-H···O7 2.01 Å	4.3
3	C1-C2-N4-C5 169°; C2-N4-C5-C6 -89°; N4-C5-C6-O7 -17°; C5-C6-C8-O9 178°; C6-C8-O9-H20 4°; hydrogen bond O9-H···O7 2.01 Å	4.6
4	C1-C2-N4-C5 174°; C2-N4-C5-C6 -60°; N4-C5-C6-O7 -54°; C5-C6-C8-O9 -32°; C6-C8-O9-H20 -44°; hydrogen bond O9-H···O3 1.91 Å	5.4
5	C1-C2-N4-C5 179°; C2-N4-C5-C6 173°; N4-C5-C6-O7 8°; C5-C6-C8-O9 -152°; C6-C8-O9-H20 -22°; hydrogen bond O9-H···O7 2.07 Å	10.2

## COC(=O)[C@@H]1CC[C@H](S(=O)(=O)N[C@H]2NC[C@H]3SCC[C@H]23)CC1

conformer	shape	ΔE (kJ/mol)
1	C1-O2-C3-O4 0°; O2-C3-C5-C6 -37°; C7-C8-S9-O10 -67°; C8-S9-N12-C13 -69°; S9-N12-C13-N14 87°; C3 on C5 axial; S9 on C8 equatorial	0.0
2	C1-O2-C3-O4 1°; O2-C3-C5-C6 -168°; C7-C8-S9-O10 -51°; C8-S9-N12-C13 99°; S9-N12-C13-N14 80°; C3 on C5 equatorial; S9 on C8 axial	5.1
3	C1-O2-C3-O4 0°; O2-C3-C5-C6 -44°; C7-C8-S9-O10 57°; C8-S9-N12-C13 -92°; S9-N12-C13-N14 147°; C3 on C5 axial; S9 on C8 equatorial	9.8
4	C1-O2-C3-O4 -1°; O2-C3-C5-C6 27°; C7-C8-S9-O10 -48°; C8-S9-N12-C13 59°; S9-N12-C13-N14 -76°; C3 on C5 equatorial; S9 on C8 axial	15.3

## COC(=O)[C@@H]1CC[C@@H](S(=O)(=O)N[C@H]2NC[C@H]3SCC[C@H]23)CC1

conformer	shape	ΔE (kJ/mol)
1	C1-O2-C3-O4 0°; O2-C3-C5-C6 81°; C7-C8-S9-O10 -179°; C8-S9-N12-C13 -91°; S9-N12-C13-N14 149°; C3 on C5 equatorial; S9 on C8 equatorial	0.0
2	C1-O2-C3-O4 1°; O2-C3-C5-C6 -153°; C7-C8-S9-O10 -171°; C8-S9-N12-C13 109°; S9-N12-C13-N14 80°	5.5
3	C1-O2-C3-O4 -1°; O2-C3-C5-C6 -77°; C7-C8-S9-O10 -62°; C8-S9-N12-C13 57°; S9-N12-C13-N14 53°; C3 on C5 equatorial; S9 on C8 equatorial; hydrogen bond N14-H···O11 2.12 Å	7.9
4	C1-O2-C3-O4 0°; O2-C3-C5-C6 -153°; C7-C8-S9-O10 78°; C8-S9-N12-C13 96°; S9-N12-C13-N14 83°	10.1

## NS(=O)(=O)c1cncc2nc[nH]c12

conformer	shape	ΔE (kJ/mol)
1	H14-N1-S2-O3 -179°; N1-S2-C5-C6 -79°; hydrogen bond N12-H···O4 2.20 Å	0.0
2	H14-N1-S2-O3 -1°; N1-S2-C5-C6 -79°; hydrogen bond N12-H···O3 2.21 Å	1.2